# Calculated effects of one substituent (gas phase, 298.15 K, machine-learned potential, ±0.6 kcal/mol)

## Addition of methanol to the carbonyl group with CO

substituent,molecule,product,reaction enthalpy (kcal/mol)
nitro,N#CCC(O)C(=O)C[N+](=O)[O-],COC(O)(C[N+](=O)[O-])C(O)CC#N,-12.8
methoxycarbonyl,COC(=O)CC(=O)C(O)CC#N,COC(=O)CC(O)(OC)C(O)CC#N,-12.1
H,CC(=O)C(O)CC#N,COC(C)(O)C(O)CC#N,-10.9
4-chlorophenyl,N#CCC(O)C(=O)Cc1ccc(Cl)cc1,COC(O)(Cc1ccc(Cl)cc1)C(O)CC#N,-10.1
difluoromethyl,N#CCC(O)C(=O)CC(F)F,COC(O)(CC(F)F)C(O)CC#N,-10.0
4-methoxyphenyl,COc1ccc(CC(=O)C(O)CC#N)cc1,COc1ccc(CC(O)(OC)C(O)CC#N)cc1,-9.4
allyl,C=CCCC(=O)C(O)CC#N,C=CCCC(O)(OC)C(O)CC#N,-7.7

## Bond dissociation enthalpy

substituent,molecule,product,bond dissociation enthalpy (kcal/mol)
dihydroxyboryl,OB(O)c1ccccc1,OB(O)c1[c]cccc1 + [H],110.2
carbamoyl,NC(=O)c1ccccc1,NC(=O)c1[c]cccc1 + [H],110.8
dimethylamino,CN(C)c1ccccc1,CN(C)c1[c]cccc1 + [H],111.1
isopropenyl,C=C(C)c1ccccc1,C=C(C)c1[c]cccc1 + [H],111.3
dimethylphosphino,CP(C)c1ccccc1,CP(C)c1[c]cccc1 + [H],111.3
silyl,[SiH3]c1ccccc1,[SiH3]c1[c]cccc1 + [H],111.3
cyclobutyl,c1ccc(C2CCC2)cc1,[c]1ccccc1C1CCC1 + [H],112.0
cyclopropyl,c1ccc(C2CC2)cc1,[c]1ccccc1C1CC1 + [H],112.0
vinyl,C=Cc1ccccc1,C=Cc1[c]cccc1 + [H],112.1
2-thienyl,c1ccc(-c2cccs2)cc1,[c]1ccccc1-c1cccs1 + [H],112.3
4-aminophenyl,Nc1ccc(-c2ccccc2)cc1,Nc1ccc(-c2[c]cccc2)cc1 + [H],112.3
4-methoxyphenyl,COc1ccc(-c2ccccc2)cc1,COc1ccc(-c2[c]cccc2)cc1 + [H],112.4
4-methylphenyl,Cc1ccc(-c2ccccc2)cc1,Cc1ccc(-c2[c]cccc2)cc1 + [H],112.4
ethyl,CCc1ccccc1,CCc1[c]cccc1 + [H],112.5
methoxy,COc1ccccc1,COc1[c]cccc1 + [H],112.5
4-chlorophenyl,Clc1ccc(-c2ccccc2)cc1,Clc1ccc(-c2[c]cccc2)cc1 + [H],112.5
2-hydroxyethyl,OCCc1ccccc1,OCCc1[c]cccc1 + [H],112.5
4-cyanophenyl,N#Cc1ccc(-c2ccccc2)cc1,N#Cc1ccc(-c2[c]cccc2)cc1 + [H],112.6
4-nitrophenyl,O=[N+]([O-])c1ccc(-c2ccccc2)cc1,O=[N+]([O-])c1ccc(-c2[c]cccc2)cc1 + [H],112.6
methoxymethyl,COCc1ccccc1,COCc1[c]cccc1 + [H],112.6
hydroxymethyl,OCc1ccccc1,OCc1[c]cccc1 + [H],112.6
methylsulfinyl,CS(=O)c1ccccc1,CS(=O)c1[c]cccc1 + [H],112.7
2-furyl,c1ccc(-c2ccco2)cc1,[c]1ccccc1-c1ccco1 + [H],112.7
acetamido,CC(=O)Nc1ccccc1,CC(=O)Nc1[c]cccc1 + [H],112.9
diazomethyl,[N-]=[N+]=Cc1ccccc1,[N-]=[N+]=Cc1[c]cccc1 + [H],113.0
chloromethyl,ClCc1ccccc1,ClCc1[c]cccc1 + [H],113.1
amino,Nc1ccccc1,Nc1[c]cccc1 + [H],113.2
phosphono,O=P(O)(O)c1ccccc1,O=P(O)(O)c1[c]cccc1 + [H],113.2
azidocarbonyl,[N-]=[N+]=NC(=O)c1ccccc1,[N-]=[N+]=NC(=O)c1[c]cccc1 + [H],113.6
nitroamino,O=[N+]([O-])Nc1ccccc1,O=[N+]([O-])Nc1[c]cccc1 + [H],113.6
phenoxy,c1ccc(Oc2ccccc2)cc1,[c]1ccccc1Oc1ccccc1 + [H],113.6
peroxycarboxy,O=C(OO)c1ccccc1,O=C(OO)c1[c]cccc1 + [H],113.9
nitrosooxy,O=NOc1ccccc1,O=NOc1[c]cccc1 + [H],114.0
bromo,Brc1ccccc1,Brc1[c]cccc1 + [H],114.0
hydroperoxy,OOc1ccccc1,OOc1[c]cccc1 + [H],114.3
methylsulfonyl,CS(=O)(=O)c1ccccc1,CS(=O)(=O)c1[c]cccc1 + [H],114.4
methylperoxy,COOc1ccccc1,COOc1[c]cccc1 + [H],114.7
nitrooxy,O=[N+]([O-])Oc1ccccc1,O=[N+]([O-])Oc1[c]cccc1 + [H],115.0
fluoro,Fc1ccccc1,Fc1[c]cccc1 + [H],115.2
sulfooxy,O=S(=O)(O)Oc1ccccc1,O=S(=O)(O)Oc1[c]cccc1 + [H],115.4

substituent,molecule,product,bond dissociation enthalpy (kcal/mol)
dimethylamino,CN(C)c1cccc(S(=O)(=O)NCC#N)c1,CN(C)c1cccc(S(=O)(=O)N[CH]C#N)c1 + [H],86.3
cyclopropyl,N#CCNS(=O)(=O)c1cccc(C2CC2)c1,N#C[CH]NS(=O)(=O)c1cccc(C2CC2)c1 + [H],86.3
amino,N#CCNS(=O)(=O)c1cccc(N)c1,N#C[CH]NS(=O)(=O)c1cccc(N)c1 + [H],86.7
methoxy,COc1cccc(S(=O)(=O)NCC#N)c1,COc1cccc(S(=O)(=O)N[CH]C#N)c1 + [H],86.7
vinyl,C=Cc1cccc(S(=O)(=O)NCC#N)c1,C=Cc1cccc(S(=O)(=O)N[CH]C#N)c1 + [H],86.8
methylthio,CSc1cccc(S(=O)(=O)NCC#N)c1,CSc1cccc(S(=O)(=O)N[CH]C#N)c1 + [H],86.8
H,N#CCNS(=O)(=O)c1ccccc1,N#C[CH]NS(=O)(=O)c1ccccc1 + [H],86.8
hydroxy,N#CCNS(=O)(=O)c1cccc(O)c1,N#C[CH]NS(=O)(=O)c1cccc(O)c1 + [H],86.9
mercapto,N#CCNS(=O)(=O)c1cccc(S)c1,N#C[CH]NS(=O)(=O)c1cccc(S)c1 + [H],86.9
ethynyl,C#Cc1cccc(S(=O)(=O)NCC#N)c1,C#Cc1cccc(S(=O)(=O)N[CH]C#N)c1 + [H],87.0
methyl,Cc1cccc(S(=O)(=O)NCC#N)c1,Cc1cccc(S(=O)(=O)N[CH]C#N)c1 + [H],87.0
carbamoyl,N#CCNS(=O)(=O)c1cccc(C(N)=O)c1,N#C[CH]NS(=O)(=O)c1cccc(C(N)=O)c1 + [H],87.0
acetamido,CC(=O)Nc1cccc(S(=O)(=O)NCC#N)c1,CC(=O)Nc1cccc(S(=O)(=O)N[CH]C#N)c1 + [H],87.1
methoxycarbonyl,COC(=O)c1cccc(S(=O)(=O)NCC#N)c1,COC(=O)c1cccc(S(=O)(=O)N[CH]C#N)c1 + [H],87.1
carboxy,N#CCNS(=O)(=O)c1cccc(C(=O)O)c1,N#C[CH]NS(=O)(=O)c1cccc(C(=O)O)c1 + [H],87.1
ethyl,CCc1cccc(S(=O)(=O)NCC#N)c1,CCc1cccc(S(=O)(=O)N[CH]C#N)c1 + [H],87.1
fluoro,N#CCNS(=O)(=O)c1cccc(F)c1,N#C[CH]NS(=O)(=O)c1cccc(F)c1 + [H],87.1
chloro,N#CCNS(=O)(=O)c1cccc(Cl)c1,N#C[CH]NS(=O)(=O)c1cccc(Cl)c1 + [H],87.2
isopropyl,CC(C)c1cccc(S(=O)(=O)NCC#N)c1,CC(C)c1cccc(S(=O)(=O)N[CH]C#N)c1 + [H],87.2
bromo,N#CCNS(=O)(=O)c1cccc(Br)c1,N#C[CH]NS(=O)(=O)c1cccc(Br)c1 + [H],87.2
tert-butyl,CC(C)(C)c1cccc(S(=O)(=O)NCC#N)c1,CC(C)(C)c1cccc(S(=O)(=O)N[CH]C#N)c1 + [H],87.2
acetoxy,CC(=O)Oc1cccc(S(=O)(=O)NCC#N)c1,CC(=O)Oc1cccc(S(=O)(=O)N[CH]C#N)c1 + [H],87.3
trifluoromethyl,N#CCNS(=O)(=O)c1cccc(C(F)(F)F)c1,N#C[CH]NS(=O)(=O)c1cccc(C(F)(F)F)c1 + [H],87.4
cyano,N#CCNS(=O)(=O)c1cccc(C#N)c1,N#C[CH]NS(=O)(=O)c1cccc(C#N)c1 + [H],87.6
aminomethyl,N#CCNS(=O)(=O)c1cccc(CN)c1,N#C[CH]NS(=O)(=O)c1cccc(CN)c1 + [H],87.7
nitro,N#CCNS(=O)(=O)c1cccc([N+](=O)[O-])c1,N#C[CH]NS(=O)(=O)c1cccc([N+](=O)[O-])c1 + [H],87.8
acetyl,CC(=O)c1cccc(S(=O)(=O)NCC#N)c1,CC(=O)c1cccc(S(=O)(=O)N[CH]C#N)c1 + [H],87.8
formyl,N#CCNS(=O)(=O)c1cccc(C=O)c1,N#C[CH]NS(=O)(=O)c1cccc(C=O)c1 + [H],88.5
hydroxymethyl,N#CCNS(=O)(=O)c1cccc(CO)c1,N#C[CH]NS(=O)(=O)c1cccc(CO)c1 + [H],88.6
methylsulfonyl,CS(=O)(=O)c1cccc(S(=O)(=O)NCC#N)c1,CS(=O)(=O)c1cccc(S(=O)(=O)N[CH]C#N)c1 + [H],88.8